Reaction enthalpies from bond strengths (computed, gas phase, 298.15 K, bond dissociation enthalpies in kcal/mol, from a machine-learned potential, ±0.6 kcal/mol):

C#CC(=C=O)Cc1ccc([N+](=O)[O-])cc1 + Br → C#CC(=C=O)CBr + O=[N+]([O-])c1ccccc1; broken C-C in C#CC(=C=O)Cc1ccc([N+](=O)[O-])cc1 93.9, Br-H in Br 87.2; formed C-Br in C#CC(=C=O)CBr 60.2, C-H in O=[N+]([O-])c1ccccc1 113.4; ΔH 181.1 - 173.6 = 7.5 kcal/mol

COc1cccc(OCS(C)(=O)=O)c1 + C → COC + CS(=O)(=O)COc1ccccc1; broken O-C in COc1cccc(OCS(C)(=O)=O)c1 102.7, C-H in C 104.7; formed O-C in COC 83.5, C-H in CS(=O)(=O)COc1ccccc1 112.8; ΔH 207.4 - 196.3 = 11.1 kcal/mol

c1ccc(CCCc2cccc3c2NCC3)nc1 + S → SCCc1ccccn1 + Cc1cccc2c1NCC2; broken C-C in c1ccc(CCCc2cccc3c2NCC3)nc1 80.9, S-H in S 90.9; formed C-S in SCCc1ccccn1 76.2, C-H in Cc1cccc2c1NCC2 88.8; ΔH 171.8 - 165.0 = 6.8 kcal/mol

N#CCCC(N)O + S → NC(O)S + CCC#N; broken C-C in N#CCCC(N)O 88.9, S-H in S 90.9; formed C-S in NC(O)S 71.4, C-H in CCC#N 102.9; ΔH 179.8 - 174.3 = 5.5 kcal/mol